Conformers (computed, isolated molecules, atoms numbered as in the SMILES, hydrogens last, machine-learned potential, ±0.004 eV):

CCO[C@@H]1C[C@@H]([N+](=O)[O-])CO[C@]1(F)CF

conformer: shape | ΔE (eV)
1: C1-C2-O3-C4 177°; C2-O3-C4-C5 -92°; C5-C6-N7-O8 -120°; O11-C12-C14-F15 -175°; O3 on C4 axial; N7 on C6 equatorial; F13 on C12 axial; C14 on C12 equatorial | 0.000
2: C1-C2-O3-C4 73°; C2-O3-C4-C5 -118°; C5-C6-N7-O8 60°; O11-C12-C14-F15 -176°; O3 on C4 axial; N7 on C6 equatorial; F13 on C12 axial; C14 on C12 equatorial | 0.035
3: C1-C2-O3-C4 179°; C2-O3-C4-C5 -83°; C5-C6-N7-O8 60°; O11-C12-C14-F15 63°; O3 on C4 axial; N7 on C6 equatorial; F13 on C12 axial; C14 on C12 equatorial | 0.115
4: C1-C2-O3-C4 -83°; C2-O3-C4-C5 -89°; C5-C6-N7-O8 -121°; O11-C12-C14-F15 63°; O3 on C4 axial; N7 on C6 equatorial; F13 on C12 axial; C14 on C12 equatorial | 0.152

CCO[C@@H]1C[C@H]([N+](=O)[O-])CO[C@@]1(F)CF

1: C1-C2-O3-C4 -179°; C2-O3-C4-C5 -84°; C5-C6-N7-O8 114°; O11-C12-C14-F15 70°; O3 on C4 equatorial; N7 on C6 equatorial; F13 on C12 axial; C14 on C12 equatorial | 0.000
2: C1-C2-O3-C4 -83°; C2-O3-C4-C5 -90°; C5-C6-N7-O8 115°; O11-C12-C14-F15 69°; O3 on C4 equatorial; N7 on C6 equatorial; F13 on C12 axial; C14 on C12 equatorial | 0.030
3: C1-C2-O3-C4 72°; C2-O3-C4-C5 -118°; C5-C6-N7-O8 -66°; O11-C12-C14-F15 70°; O3 on C4 equatorial; N7 on C6 equatorial; F13 on C12 axial; C14 on C12 equatorial | 0.037
4: C1-C2-O3-C4 175°; C2-O3-C4-C5 41°; C5-C6-N7-O8 128°; O11-C12-C14-F15 67°; O3 on C4 equatorial; N7 on C6 equatorial; F13 on C12 axial; C14 on C12 equatorial | 0.078
5: C1-C2-O3-C4 -174°; C2-O3-C4-C5 -75°; C5-C6-N7-O8 -65°; O11-C12-C14-F15 -57°; O3 on C4 equatorial; N7 on C6 equatorial; F13 on C12 axial; C14 on C12 equatorial | 0.095

COCC1=C[C@@H]1c1ccncc1

1: C1-O2-C3-C4 71°; O2-C3-C4-C5 3°; C5-C6-C7-C8 -28° | 0.000
2: C1-O2-C3-C4 178°; O2-C3-C4-C5 -1°; C5-C6-C7-C8 -26° | 0.011
3: C1-O2-C3-C4 75°; O2-C3-C4-C5 128°; C5-C6-C7-C8 142° | 0.022
4: C1-O2-C3-C4 -70°; O2-C3-C4-C5 158°; C5-C6-C7-C8 172° | 0.026
5: C1-O2-C3-C4 -70°; O2-C3-C4-C5 130°; C5-C6-C7-C8 60° | 0.118

O=C(O)CCC(=O)OP(=O)(O)O

1: O1-C2-O3-H13 0°; O1-C2-C4-C5 8°; C2-C4-C5-C6 67°; C4-C5-C6-O7 12°; C5-C6-O8-P9 -168°; hydrogen bond O11-H···O7 2.01 Å | 0.000
2: O1-C2-O3-H13 0°; O1-C2-C4-C5 -7°; C2-C4-C5-C6 -66°; C4-C5-C6-O7 -14°; C5-C6-O8-P9 172°; hydrogen bond O11-H···O7 1.91 Å | 0.011
3: O1-C2-O3-H13 -1°; O1-C2-C4-C5 10°; C2-C4-C5-C6 68°; C4-C5-C6-O7 10°; C5-C6-O8-P9 173°; hydrogen bond O12-H···O7 2.02 Å | 0.035
4: O1-C2-O3-H13 0°; O1-C2-C4-C5 0°; C2-C4-C5-C6 177°; C4-C5-C6-O7 0°; C5-C6-O8-P9 -169°; hydrogen bond O11-H···O7 2.02 Å | 0.046
5: O1-C2-O3-H13 0°; O1-C2-C4-C5 2°; C2-C4-C5-C6 -179°; C4-C5-C6-O7 -2°; C5-C6-O8-P9 172°; hydrogen bond O12-H···O7 1.89 Å | 0.053